Computed vibrations of O=C(C[SiH3])OCc1ccncc1, C8H11NO2Si (isolated molecules, harmonic)

Frequencies (harmonic, cm-1): 17, 29, 38, 80, 105, 132, 198, 236, 308, 366, 384, 440, 504, 529, 550, 605, 649, 678, 714, 760, 809, 822, 845, 871, 891, 902, 937, 963, 968, 984, 1005, 1007, 1009, 1039, 1093, 1110, 1122, 1182, 1238, 1252, 1253, 1283, 1304, 1374, 1404, 1446, 1452, 1498, 1532, 1614, 1650, 1784, 2263, 2271, 2276, 3078, 3092, 3145, 3153, 3174, 3178, 3193, 3211
Zero-point energy: 4.773 eV
Entropy at 298.15 K (vibrations below 60 cm^-1 counted as 60): 462.1 J/(mol K)
Rotational constants (GHz): 1.287, 0.509, 0.454